Calculated conformers (isolated molecules, atoms numbered as in the SMILES, hydrogens last, from a machine-learned potential, ±0.1 kcal/mol)

COc1ccsc1CO[C@@H](COC(=O)c1ccncn1)[Si](C)(C)C:

conformer: shape, energy above the lowest (kcal/mol)
- 1: C1-O2-C3-C4 6°; S6-C7-C8-O9 76°; C7-C8-O9-C10 62°; C8-O9-C10-C11 73°; O9-C10-C11-O12 66°, 0.00
- 2: C1-O2-C3-C4 7°; S6-C7-C8-O9 72°; C7-C8-O9-C10 58°; C8-O9-C10-C11 71°; O9-C10-C11-O12 68°, 0.01
- 3: C1-O2-C3-C4 10°; S6-C7-C8-O9 79°; C7-C8-O9-C10 76°; C8-O9-C10-C11 99°; O9-C10-C11-O12 -64°, 1.41
- 4: C1-O2-C3-C4 2°; S6-C7-C8-O9 100°; C7-C8-O9-C10 171°; C8-O9-C10-C11 93°; O9-C10-C11-O12 -64°, 2.85
- 5: C1-O2-C3-C4 15°; S6-C7-C8-O9 -89°; C7-C8-O9-C10 -169°; C8-O9-C10-C11 108°; O9-C10-C11-O12 -62°, 3.73

C#CCC/C(CC=C)=N/C:

- 1: C2-C3-C4-C5 180°; C3-C4-C5-C6 173°; C4-C5-C6-C7 -87°; C5-C6-C7-C8 114°, 0.00
- 2: C2-C3-C4-C5 180°; C3-C4-C5-C6 -174°; C4-C5-C6-C7 90°; C5-C6-C7-C8 122°, 0.18
- 3: C2-C3-C4-C5 -62°; C3-C4-C5-C6 99°; C4-C5-C6-C7 87°; C5-C6-C7-C8 10°, 0.55
- 4: C2-C3-C4-C5 -70°; C3-C4-C5-C6 158°; C4-C5-C6-C7 -89°; C5-C6-C7-C8 -125°, 1.02
- 5: C2-C3-C4-C5 -63°; C3-C4-C5-C6 100°; C4-C5-C6-C7 85°; C5-C6-C7-C8 122°, 1.31